## Computed bonds broken and formed (isolated molecules, 298.15 K, bond dissociation enthalpies in kcal/mol, ±0.5 kcal/mol)

CC(=O)c1cncnc1 + N -> Nc1cncnc1 + CC=O; broken C-C in CC(=O)c1cncnc1 97.7, N-H in N 107.2; formed C-N in Nc1cncnc1 104.9, C-H in CC=O 89.1; ΔH 204.9 - 194.0 = 10.9 kcal/mol